Conformers (calculated, gas phase, atoms numbered as in the SMILES, hydrogens last, ±0.4 kJ/mol)

OCC[C@H]1CCN([C@@H](O)n2cnc3ncccc32)C1:

conformer	shape	energy above the lowest (kJ/mol)
1	H20-O1-C2-C3 180°; O1-C2-C3-C4 81°; C2-C3-C4-C5 -173°; C6-N7-C8-O9 67°; N7-C8-O9-H31 59°; hydrogen bond O9-H···O1 1.86 Å	0.00
2	H20-O1-C2-C3 62°; O1-C2-C3-C4 -57°; C2-C3-C4-C5 -50°; C6-N7-C8-O9 173°; N7-C8-O9-H31 -39°; hydrogen bond O1-H···N7 1.89 Å	7.54
3	H20-O1-C2-C3 -179°; O1-C2-C3-C4 -60°; C2-C3-C4-C5 -178°; C6-N7-C8-O9 179°; N7-C8-O9-H31 52°	9.01
4	H20-O1-C2-C3 180°; O1-C2-C3-C4 61°; C2-C3-C4-C5 65°; C6-N7-C8-O9 173°; N7-C8-O9-H31 57°	12.38
5	H20-O1-C2-C3 67°; O1-C2-C3-C4 64°; C2-C3-C4-C5 176°; C6-N7-C8-O9 -67°; N7-C8-O9-H31 -40°	13.28

N#CCC=C=CCCC(=O)O:

conformer	shape	energy above the lowest (kJ/mol)
1	C2-C3-C4-C5 -97°; C5-C6-C7-C8 -88°; C6-C7-C8-C9 62°; C7-C8-C9-O10 -104°; C8-C9-O11-H20 -171°; hydrogen bond O11-H···N1 2.20 Å	0.00
2	C2-C3-C4-C5 120°; C5-C6-C7-C8 39°; C6-C7-C8-C9 -69°; C7-C8-C9-O10 -41°; C8-C9-O11-H20 -178°	9.13
3	C2-C3-C4-C5 -122°; C5-C6-C7-C8 1°; C6-C7-C8-C9 -179°; C7-C8-C9-O10 4°; C8-C9-O11-H20 -180°	11.88
4	C2-C3-C4-C5 -122°; C5-C6-C7-C8 -112°; C6-C7-C8-C9 71°; C7-C8-C9-O10 23°; C8-C9-O11-H20 -178°	13.82
5	C2-C3-C4-C5 -122°; C5-C6-C7-C8 -116°; C6-C7-C8-C9 -176°; C7-C8-C9-O10 4°; C8-C9-O11-H20 -179°	13.87